Geometry (calculated, isolated molecules, Å, at the energy minimum):

24
C10H12O2
C 0.821 0.625 0.182
C -1.501 -0.250 -0.128
H 0.358 -0.981 -4.549
H 3.112 1.090 3.415
C 0.409 0.828 1.636
H 0.095 -0.142 2.044
H 2.119 -0.433 -4.676
C -3.886 -0.721 0.971
H 2.049 -0.329 3.293
C -0.007 -0.313 -2.008
O 1.921 0.948 -0.210
H -0.848 -0.755 -2.532
C -2.581 -0.462 0.372
H 2.989 0.213 1.877
H -4.674 -0.229 0.403
O 1.393 1.428 2.418
C 1.227 -0.542 -4.076
H -0.468 1.476 1.650
C -0.218 0.010 -0.705
H 2.063 0.287 -2.324
C 2.442 0.542 2.759
C 1.197 -0.152 -2.793
H -3.918 -0.349 1.993
H -4.095 -1.789 0.990
SMILES: C=C/C=C(/C#CC)C(=O)COC

17
C8H7ClO
H -0.512 -0.785 1.301
H -1.819 -4.172 0.716
H 0.516 3.932 1.478
H 2.182 3.352 1.500
C 1.296 3.467 0.878
C 0.052 -0.143 -0.587
H -0.958 -2.734 -1.071
Cl 0.388 1.052 -3.030
C 0.168 -0.411 -2.046
C -0.460 -1.076 0.258
O 0.117 -1.474 -2.578
C 0.481 1.118 -0.082
C -1.436 -3.186 0.929
H 1.539 4.136 0.055
C 0.852 2.177 0.367
C -0.967 -2.395 -0.048
H -1.440 -2.859 1.961
SMILES: C=C/C=C(/C#CC)C(=O)Cl

17
C8H7ClO
H -2.166 0.765 -1.288
H 3.374 -1.304 1.058
H 0.726 1.553 -0.451
C 0.236 -0.832 0.509
H -1.455 2.982 -2.081
C -0.499 2.829 -1.599
C -1.201 0.633 -0.815
H 0.233 3.619 -1.677
C -0.985 -0.530 -0.153
C -2.110 -1.505 -0.149
Cl -1.777 -3.007 0.732
C 2.533 -1.385 1.744
C 1.282 -1.070 1.065
H 2.702 -0.703 2.575
O -3.165 -1.344 -0.676
C -0.234 1.698 -0.929
H 2.506 -2.400 2.134
SMILES: C=C/C=C(\C#CC)C(=O)Cl